# Calculated conformers (gas phase, atoms numbered as in the SMILES, hydrogens last, from a machine-learned potential, ±0.4 kJ/mol)

## CCO[C@H](N)[C@]1(CC)CC[C@]2(C=O)CC[C@@]2(O)C1

conformer	shape	ΔE (kJ/mol)
1	C1-C2-O3-C4 -80°; C2-O3-C4-N5 -77°; O3-C4-N5-H25 -56°; O3-C4-C6-C7 173°; C4-C6-C7-C8 56°; hydrogen bond O17-H···O3 1.72 Å	0.0
2	C1-C2-O3-C4 -174°; C2-O3-C4-N5 -71°; O3-C4-N5-H25 87°; O3-C4-C6-C7 -51°; C4-C6-C7-C8 -53°; hydrogen bond O17-H···N5 1.87 Å	3.2
3	C1-C2-O3-C4 -83°; C2-O3-C4-N5 -84°; O3-C4-N5-H25 -64°; O3-C4-C6-C7 40°; C4-C6-C7-C8 173°; C4 on C6 axial; C7 on C6 equatorial; C12 on C11 axial; C14 on C11 equatorial; C15 on C16 equatorial; O17 on C16 axial; hydrogen bond O17-H···N5 2.06 Å	3.7
4	C1-C2-O3-C4 -83°; C2-O3-C4-N5 -85°; O3-C4-N5-H25 -64°; O3-C4-C6-C7 39°; C4-C6-C7-C8 173°; C4 on C6 axial; C7 on C6 equatorial; C12 on C11 axial; C14 on C11 equatorial; C15 on C16 equatorial; O17 on C16 axial; hydrogen bond O17-H···N5 2.01 Å	5.2
5	C1-C2-O3-C4 69°; C2-O3-C4-N5 -97°; O3-C4-N5-H25 -65°; O3-C4-C6-C7 173°; C4-C6-C7-C8 56°; hydrogen bond O17-H···O3 1.73 Å	5.3

## CCO[C@H](N)[C@]1(CC)CC[C@@]2(C=O)CC[C@]2(O)C1

conformer	shape	ΔE (kJ/mol)
1	C1-C2-O3-C4 -173°; C2-O3-C4-N5 -69°; O3-C4-N5-H25 -51°; O3-C4-C6-C7 -56°; C4-C6-C7-C8 -45°; C4 on C6 equatorial; C7 on C6 axial; C12 on C11 axial; C14 on C11 equatorial; C15 on C16 equatorial; O17 on C16 axial	0.0
2	C1-C2-O3-C4 -173°; C2-O3-C4-N5 -69°; O3-C4-N5-H25 80°; O3-C4-C6-C7 -53°; C4-C6-C7-C8 -44°; C4 on C6 equatorial; C7 on C6 axial; C12 on C11 axial; C14 on C11 equatorial; C15 on C16 equatorial; O17 on C16 axial	2.6
3	C1-C2-O3-C4 179°; C2-O3-C4-N5 -72°; O3-C4-N5-H25 -76°; O3-C4-C6-C7 173°; C4-C6-C7-C8 65°; C4 on C6 equatorial; C7 on C6 axial; C12 on C11 axial; C14 on C11 equatorial; C15 on C16 equatorial; O17 on C16 axial	3.0
4	C1-C2-O3-C4 176°; C2-O3-C4-N5 -80°; O3-C4-N5-H25 -54°; O3-C4-C6-C7 179°; C4-C6-C7-C8 -179°	15.0